Proton affinities (computed, isolated molecules, 298.15 K, machine-learned potential, ±2 kJ/mol)

**CC(=O)Nc1cscc1C(C)(C)C**

ion formed: atom, proton affinity (kJ/mol)
- CC(=[OH+])Nc1cscc1C(C)(C)C: O, 909.4

**CC(N)(O)CC(=O)O**

- CC([NH3+])(O)CC(=O)O: N, 921.4

**O=[N+]([O-])C=COP(=O)(O)O**

- O=[N+]([O-])C=COP(O)(O)=[OH+]: O, 831.1

**COC(=O)C1CCC(=O)C(Cl)C1**

- COC(=O)C1CCC(=[OH+])C(Cl)C1: O, 824.4
- COC(=[OH+])C1CCC(=O)C(Cl)C1: O, 820.0
- C[OH+]C(=O)C1CCC(=O)C(Cl)C1: O, 756.7